Conformers (calculated, gas phase, atoms numbered as in the SMILES, hydrogens last, machine-learned potential, ±0.1 kcal/mol)

**O=C[C@H]1CNc2c(/C=N\O)cc(C(=O)N[C@@H]3CCNC3)nc21**

conformer: shape, relative energy (kcal/mol)
- 1: O1-C2-C3-C4 13°; C6-C7-C8-N9 -40°; C8-N9-O10-H29 -175°; C11-C12-C13-O14 1°; C12-C13-N15-C16 -175°; hydrogen bond N5-H···O10 2.00 Å, 0.00
- 2: O1-C2-C3-C4 123°; C6-C7-C8-N9 41°; C8-N9-O10-H29 175°; C11-C12-C13-O14 -1°; C12-C13-N15-C16 178°; hydrogen bond N5-H···O10 2.00 Å, 0.87
- 3: O1-C2-C3-C4 5°; C6-C7-C8-N9 40°; C8-N9-O10-H29 175°; C11-C12-C13-O14 -1°; C12-C13-N15-C16 -179°; hydrogen bond N5-H···O10 1.99 Å, 1.21
- 4: O1-C2-C3-C4 12°; C6-C7-C8-N9 -41°; C8-N9-O10-H29 -175°; C11-C12-C13-O14 -1°; C12-C13-N15-C16 178°; hydrogen bond N5-H···O10 2.01 Å, 1.66
- 5: O1-C2-C3-C4 124°; C6-C7-C8-N9 41°; C8-N9-O10-H29 175°; C11-C12-C13-O14 -3°; C12-C13-N15-C16 178°; hydrogen bond N5-H···O10 2.00 Å, 1.75

**O=C[C@H]1CO[C@H](/C=C/c2ccoc2)C1**

- 1: O1-C2-C3-C4 126°; O5-C6-C7-C8 4°; C7-C8-C9-C10 2°, 0.00
- 2: O1-C2-C3-C4 -118°; O5-C6-C7-C8 123°; C7-C8-C9-C10 0°, 0.01
- 3: O1-C2-C3-C4 -7°; O5-C6-C7-C8 -1°; C7-C8-C9-C10 3°, 0.54
- 4: O1-C2-C3-C4 127°; O5-C6-C7-C8 -123°; C7-C8-C9-C10 1°, 0.78
- 5: O1-C2-C3-C4 125°; O5-C6-C7-C8 118°; C7-C8-C9-C10 0°, 1.04

**O=C[C@H]1CO[C@H](/C=C\c2ccoc2)C1**

- 1: O1-C2-C3-C4 -116°; O5-C6-C7-C8 155°; C7-C8-C9-C10 10°, 0.00
- 2: O1-C2-C3-C4 -116°; O5-C6-C7-C8 157°; C7-C8-C9-C10 7°, 0.02
- 3: O1-C2-C3-C4 -116°; O5-C6-C7-C8 153°; C7-C8-C9-C10 -165°, 0.08
- 4: O1-C2-C3-C4 -6°; O5-C6-C7-C8 91°; C7-C8-C9-C10 -24°, 1.02
- 5: O1-C2-C3-C4 -11°; O5-C6-C7-C8 146°; C7-C8-C9-C10 -157°, 1.37

**O=C[C@H]1CO[C@@H](/C=C/c2ccoc2)C1**

- 1: O1-C2-C3-C4 -115°; O5-C6-C7-C8 -119°; C7-C8-C9-C10 0°, 0.00
- 2: O1-C2-C3-C4 128°; O5-C6-C7-C8 -125°; C7-C8-C9-C10 1°, 0.23
- 3: O1-C2-C3-C4 127°; O5-C6-C7-C8 3°; C7-C8-C9-C10 1°, 0.60
- 4: O1-C2-C3-C4 28°; O5-C6-C7-C8 8°; C7-C8-C9-C10 1°, 0.64
- 5: O1-C2-C3-C4 15°; O5-C6-C7-C8 -128°; C7-C8-C9-C10 -1°, 0.71

**O=C[C@H]1CO[C@@H](/C=C\c2ccoc2)C1**

- 1: O1-C2-C3-C4 -121°; O5-C6-C7-C8 -89°; C7-C8-C9-C10 -148°, 0.00
- 2: O1-C2-C3-C4 -120°; O5-C6-C7-C8 -94°; C7-C8-C9-C10 29°, 0.35
- 3: O1-C2-C3-C4 16°; O5-C6-C7-C8 -169°; C7-C8-C9-C10 3°, 1.61
- 4: O1-C2-C3-C4 -115°; O5-C6-C7-C8 -138°; C7-C8-C9-C10 148°, 2.25
- 5: O1-C2-C3-C4 -116°; O5-C6-C7-C8 -146°; C7-C8-C9-C10 -17°, 2.41

**O=C[C@H]1CO[C@H](S)[C@H](C(=O)Nc2ccc3ccncc3c2)C1**

- 1: O1-C2-C3-C4 -1°; O5-C6-S7-H28 72°; C6-C8-C9-O10 158°; C8-C9-N11-C12 -178°; C9-N11-C12-C13 177°; C2 on C3 equatorial; S7 on C6 equatorial; C9 on C8 axial; hydrogen bond N11-H···O5 2.01 Å, 0.00
- 2: O1-C2-C3-C4 -127°; O5-C6-S7-H28 61°; C6-C8-C9-O10 -104°; C8-C9-N11-C12 -177°; C9-N11-C12-C13 179°; C2 on C3 axial; S7 on C6 axial; C9 on C8 equatorial, 0.55
- 3: O1-C2-C3-C4 -1°; O5-C6-S7-H28 72°; C6-C8-C9-O10 158°; C8-C9-N11-C12 -179°; C9-N11-C12-C13 -2°; C2 on C3 equatorial; S7 on C6 equatorial; C9 on C8 axial; hydrogen bond N11-H···O5 2.00 Å, 0.65
- 4: O1-C2-C3-C4 -128°; O5-C6-S7-H28 63°; C6-C8-C9-O10 -106°; C8-C9-N11-C12 -175°; C9-N11-C12-C13 7°; C2 on C3 axial; S7 on C6 axial; C9 on C8 equatorial, 1.08
- 5: O1-C2-C3-C4 -133°; O5-C6-S7-H28 -176°; C6-C8-C9-O10 -18°; C8-C9-N11-C12 177°; C9-N11-C12-C13 -179°; C2 on C3 axial; S7 on C6 axial; C9 on C8 equatorial, 1.10